Reaction energies, calculated (isolated molecules, 298.15 K, from a machine-learned potential, ±2 kJ/mol)

reaction	type	ΔH (kJ/mol)
N=CC=CC(F)F + water (O) -> N=CC(O)CC(F)F	addition of water to the C=C bond	-50.8
N=CC=CC(F)F + hydrogen chloride (Cl) -> N=CCC(Cl)C(F)F	addition of hydrogen chloride to the C=C bond	-49.9
N=CC=CC(F)F + 1,3-butadiene (C=CC=C) -> N=CC1CC=CCC1C(F)F	Diels-Alder reaction with 1,3-butadiene	-163.0
N=CC=CC(F)F + chlorine (ClCl) -> N=CC=CC(F)(F)Cl + hydrogen chloride (Cl)	chlorination of a saturated carbon	-121.3
N=CC=CC(F)F + hydrogen ([H][H]) -> NCC=CC(F)F	hydrogenation of the C=N bond	-86.9
N=CC=CC(F)F + hydrogen chloride (Cl) -> N=CC(Cl)CC(F)F	addition of hydrogen chloride to the C=C bond	-52.6
N=CC=CC(F)F + methane (C) -> CC=CC=N + FCF	exchange of groups with methane	21.6
N=CC=CC(F)F + hydrogen ([H][H]) -> N=CCCC(F)F	hydrogenation of the C=C bond	-125.2